**Calculated bonds broken and formed (gas phase, 298.15 K, bond dissociation enthalpies in kcal/mol, from a machine-learned potential, ±0.5 kcal/mol)**

CC(=O)OC(=O)CC(F)F + hydrogen, [H][H] → FCF + acetic anhydride, CC(=O)OC(C)=O; broken C-C in CC(=O)OC(=O)CC(F)F 89.2, H-H in hydrogen, [H][H] 104.1; formed C-H in FCF 101.6, C-H in acetic anhydride, CC(=O)OC(C)=O 97.7; ΔH 193.3 - 199.3 = -6.0 kcal/mol